Bond dissociation enthalpies, computed (gas phase, 298.15 K, machine-learned potential, ±2 kJ/mol)

O=C(O)c1nc(C2CC2)cs1:

| bond | radicals formed | bond dissociation enthalpy (kJ/mol) |
| --- | --- | --- |
| C-O | O=[C]c1nc(C2CC2)cs1 + [OH] | 461.6 |
| C-C | O=[C]O + [c]1nc(C2CC2)cs1 | 429.6 |
| C-C | O=C(O)c1n[c]cs1 + [CH]1CC1 | 487.4 |
| O-H | [O]C(=O)c1nc(C2CC2)cs1 + [H] | 462.9 |
| C-H | O=C(O)c1nc([C]2CC2)cs1 + [H] | 416.0 |
| C-H | O=C(O)c1nc(C2[CH]C2)cs1 + [H] | 454.6 |
| C-H | O=C(O)c1nc(C2CC2)[c]s1 + [H] | 495.2 |

O=C(O)c1nc(Cl)cs1:

| bond | radicals formed | bond dissociation enthalpy (kJ/mol) |
| --- | --- | --- |
| C-O | O=[C]c1nc(Cl)cs1 + [OH] | 461.6 |
| C-C | O=[C]O + Clc1cs[c]n1 | 436.9 |
| C-Cl | O=C(O)c1n[c]cs1 + [Cl] | 405.9 |
| O-H | [O]C(=O)c1nc(Cl)cs1 + [H] | 472.5 |
| C-H | O=C(O)c1nc(Cl)[c]s1 + [H] | 503.7 |

O=C(O)c1nc(O)cs1:

| bond | radicals formed | bond dissociation enthalpy (kJ/mol) |
| --- | --- | --- |
| C-O | O=[C]c1nc(O)cs1 + [OH] | 457.8 |
| C-C | O=[C]O + Oc1cs[c]n1 | 438.2 |
| C-O | O=C(O)c1n[c]cs1 + [OH] | 484.0 |
| O-H | [O]C(=O)c1nc(O)cs1 + [H] | 467.7 |
| O-H | [O]c1csc(C(=O)O)n1 + [H] | 362.3 |
| C-H | O=C(O)c1nc(O)[c]s1 + [H] | 505.3 |

O=C(O)c1nc([N+](=O)[O-])cs1:

| bond | radicals formed | bond dissociation enthalpy (kJ/mol) |
| --- | --- | --- |
| C-O | O=[C]c1nc([N+](=O)[O-])cs1 + [OH] | 463.0 |
| C-C | O=[C]O + O=[N+]([O-])c1cs[c]n1 | 435.1 |
| O-H | [O]C(=O)c1nc([N+](=O)[O-])cs1 + [H] | 475.4 |
| C-H | O=C(O)c1nc([N+](=O)[O-])[c]s1 + [H] | 507.5 |
| C-N | O=C(O)c1n[c]cs1 + O=[N+][O-] | 293.1 |

O=Cc1csc(C(=O)O)n1:

| bond | radicals formed | bond dissociation enthalpy (kJ/mol) |
| --- | --- | --- |
| C-C | [CH]=O + O=C(O)c1n[c]cs1 | 419.1 |
| C-C | O=Cc1cs[c]n1 + O=[C]O | 433.4 |
| C-O | O=[C]c1nc(C=O)cs1 + [OH] | 460.2 |
| C-H | O=[C]c1csc(C(=O)O)n1 + [H] | 386.9 |
| C-H | O=Cc1[c]sc(C(=O)O)n1 + [H] | 504.1 |
| O-H | [O]C(=O)c1nc(C=O)cs1 + [H] | 471.3 |

O=Cc1csc(C2CC2)n1:

| bond | radicals formed | bond dissociation enthalpy (kJ/mol) |
| --- | --- | --- |
| C-C | [CH]=O + [c]1csc(C2CC2)n1 | 420.6 |
| C-C | O=Cc1cs[c]n1 + [CH]1CC1 | 483.7 |
| C-H | O=[C]c1csc(C2CC2)n1 + [H] | 385.7 |
| C-H | O=Cc1[c]sc(C2CC2)n1 + [H] | 502.3 |
| C-H | O=Cc1csc([C]2CC2)n1 + [H] | 414.7 |
| C-H | O=Cc1csc(C2[CH]C2)n1 + [H] | 456.5 |

O=Cc1csc(C=O)n1:

| bond | radicals formed | bond dissociation enthalpy (kJ/mol) |
| --- | --- | --- |
| C-C | [CH]=O + O=Cc1n[c]cs1 | 418.6 |
| C-C | O=Cc1cs[c]n1 + [CH]=O | 407.2 |
| C-H | O=[C]c1csc(C=O)n1 + [H] | 387.5 |
| C-H | O=Cc1[c]sc(C=O)n1 + [H] | 502.0 |
| C-H | O=[C]c1nc(C=O)cs1 + [H] | 388.8 |

O=Cc1csc(CO)n1:

| bond | radicals formed | bond dissociation enthalpy (kJ/mol) |
| --- | --- | --- |
| C-C | [CH]=O + OCc1n[c]cs1 | 420.6 |
| C-C | O=Cc1cs[c]n1 + [CH2]O | 420.7 |
| C-O | [CH2]c1nc(C=O)cs1 + [OH] | 338.0 |
| C-H | O=[C]c1csc(CO)n1 + [H] | 386.1 |
| C-H | O=Cc1[c]sc(CO)n1 + [H] | 503.0 |
| C-H | O=Cc1csc([CH]O)n1 + [H] | 331.6 |
| O-H | [O]Cc1nc(C=O)cs1 + [H] | 442.0 |